# Conformers, computed (isolated molecules, atoms numbered as in the SMILES, hydrogens last, machine-learned potential, ±0.004 eV)

## C#CCCc1nc(Br)oc1N(C)C(=O)c1csnc1OC(F)(F)F

{"conformer": "1", "shape": "C2-C3-C4-C5 75°; C3-C4-C5-N6 113°; O9-C10-N11-C12 -62°; C10-N11-C13-O14 165°; N11-C13-C15-C16 139°", "energy_above_the_lowest_ev": 0.000}
{"conformer": "2", "shape": "C2-C3-C4-C5 -56°; C3-C4-C5-N6 144°; O9-C10-N11-C12 -65°; C10-N11-C13-O14 162°; N11-C13-C15-C16 142°", "energy_above_the_lowest_ev": 0.019}
{"conformer": "3", "shape": "C2-C3-C4-C5 64°; C3-C4-C5-N6 65°; O9-C10-N11-C12 -81°; C10-N11-C13-O14 165°; N11-C13-C15-C16 -59°", "energy_above_the_lowest_ev": 0.033}
{"conformer": "4", "shape": "C2-C3-C4-C5 75°; C3-C4-C5-N6 114°; O9-C10-N11-C12 -62°; C10-N11-C13-O14 165°; N11-C13-C15-C16 141°", "energy_above_the_lowest_ev": 0.062}
{"conformer": "5", "shape": "C2-C3-C4-C5 -177°; C3-C4-C5-N6 47°; O9-C10-N11-C12 126°; C10-N11-C13-O14 168°; N11-C13-C15-C16 142°", "energy_above_the_lowest_ev": 0.139}

## C#CCCn1cnc(Oc2[nH]cc3c2[C@@H](C=O)CC3)c1

{"conformer": "1", "shape": "C2-C3-C4-N5 -55°; C3-C4-N5-C6 96°; N7-C8-O9-C10 -54°; C8-O9-C10-N11 168°; C14-C15-C16-O17 -171°", "energy_above_the_lowest_ev": 0.000}
{"conformer": "2", "shape": "C2-C3-C4-N5 57°; C3-C4-N5-C6 86°; N7-C8-O9-C10 -62°; C8-O9-C10-N11 70°; C14-C15-C16-O17 119°", "energy_above_the_lowest_ev": 0.042}
{"conformer": "3", "shape": "C2-C3-C4-N5 180°; C3-C4-N5-C6 -106°; N7-C8-O9-C10 -44°; C8-O9-C10-N11 38°; C14-C15-C16-O17 117°; hydrogen bond N11-H···N7 2.12 Å", "energy_above_the_lowest_ev": 0.066}
{"conformer": "4", "shape": "C2-C3-C4-N5 -67°; C3-C4-N5-C6 -98°; N7-C8-O9-C10 -43°; C8-O9-C10-N11 40°; C14-C15-C16-O17 116°; hydrogen bond N11-H···N7 2.12 Å", "energy_above_the_lowest_ev": 0.078}
{"conformer": "5", "shape": "C2-C3-C4-N5 62°; C3-C4-N5-C6 -100°; N7-C8-O9-C10 -82°; C8-O9-C10-N11 -173°; C14-C15-C16-O17 122°", "energy_above_the_lowest_ev": 0.121}

## C#CCN(C#N)[C@@H]1C[C@@]1(N)/C(=N/c1cnncn1)OC

{"conformer": "1", "shape": "C2-C3-N4-C5 75°; C3-N4-C7-C8 -81°; C8-C9-N10-H27 -35°; C8-C9-C11-N12 4°; C11-N12-C13-C14 130°", "energy_above_the_lowest_ev": 0.000}
{"conformer": "2", "shape": "C2-C3-N4-C5 156°; C3-N4-C7-C8 169°; C8-C9-N10-H27 -134°; C8-C9-C11-N12 93°; C11-N12-C13-C14 -109°", "energy_above_the_lowest_ev": 0.059}
{"conformer": "3", "shape": "C2-C3-N4-C5 76°; C3-N4-C7-C8 -83°; C8-C9-N10-H27 -145°; C8-C9-C11-N12 93°; C11-N12-C13-C14 -113°", "energy_above_the_lowest_ev": 0.069}
{"conformer": "4", "shape": "C2-C3-N4-C5 -72°; C3-N4-C7-C8 162°; C8-C9-N10-H27 -154°; C8-C9-C11-N12 105°; C11-N12-C13-C14 100°", "energy_above_the_lowest_ev": 0.096}
{"conformer": "5", "shape": "C2-C3-N4-C5 62°; C3-N4-C7-C8 157°; C8-C9-N10-H27 -155°; C8-C9-C11-N12 103°; C11-N12-C13-C14 89°", "energy_above_the_lowest_ev": 0.130}

## C#CCN(C#N)[C@@H]1C[C@@]1(N)/C(=N\c1cnncn1)OC

{"conformer": "1", "shape": "C2-C3-N4-C5 -152°; C3-N4-C7-C8 147°; C8-C9-N10-H27 70°; C8-C9-C11-N12 133°; C11-N12-C13-C14 -142°; hydrogen bond N10-H···N18 2.28 Å", "energy_above_the_lowest_ev": 0.000}
{"conformer": "2", "shape": "C2-C3-N4-C5 78°; C3-N4-C7-C8 -79°; C8-C9-N10-H27 -122°; C8-C9-C11-N12 -172°; C11-N12-C13-C14 135°", "energy_above_the_lowest_ev": 0.070}
{"conformer": "3", "shape": "C2-C3-N4-C5 -150°; C3-N4-C7-C8 -90°; C8-C9-N10-H27 -159°; C8-C9-C11-N12 119°; C11-N12-C13-C14 -137°", "energy_above_the_lowest_ev": 0.101}
{"conformer": "4", "shape": "C2-C3-N4-C5 55°; C3-N4-C7-C8 154°; C8-C9-N10-H27 75°; C8-C9-C11-N12 -56°; C11-N12-C13-C14 136°", "energy_above_the_lowest_ev": 0.116}
{"conformer": "5", "shape": "C2-C3-N4-C5 52°; C3-N4-C7-C8 159°; C8-C9-N10-H27 69°; C8-C9-C11-N12 135°; C11-N12-C13-C14 90°", "energy_above_the_lowest_ev": 0.176}